# Computed conformers (isolated molecules, atoms numbered as in the SMILES, hydrogens last, from a machine-learned potential, ±0.4 kJ/mol)

## C=C[C@H](OC/C=C\OC(C)=O)C(=O)OC

conformer	shape	energy above the lowest (kJ/mol)
1	C1-C2-C3-O4 0°; C2-C3-O4-C5 156°; C3-O4-C5-C6 69°; O4-C5-C6-C7 -101°; C6-C7-O8-C9 155°	0.0
2	C1-C2-C3-O4 119°; C2-C3-O4-C5 155°; C3-O4-C5-C6 70°; O4-C5-C6-C7 -104°; C6-C7-O8-C9 157°	2.5
3	C1-C2-C3-O4 0°; C2-C3-O4-C5 165°; C3-O4-C5-C6 174°; O4-C5-C6-C7 122°; C6-C7-O8-C9 -175°	3.2
4	C1-C2-C3-O4 1°; C2-C3-O4-C5 168°; C3-O4-C5-C6 -177°; O4-C5-C6-C7 -133°; C6-C7-O8-C9 177°	5.4
5	C1-C2-C3-O4 -2°; C2-C3-O4-C5 152°; C3-O4-C5-C6 62°; O4-C5-C6-C7 68°; C6-C7-O8-C9 -154°	6.7

## CCOc1coc([C@H](C)C[C@@H]2CC[C@@H](C(=O)OC)COC2)c1

conformer	shape	energy above the lowest (kJ/mol)
1	C1-C2-O3-C4 -179°; C2-O3-C4-C5 1°; O6-C7-C8-C9 -138°; C7-C8-C10-C11 -55°; C8-C10-C11-C12 76°	0.0
2	C1-C2-O3-C4 -80°; C2-O3-C4-C5 -3°; O6-C7-C8-C9 -63°; C7-C8-C10-C11 -179°; C8-C10-C11-C12 179°	1.5
3	C1-C2-O3-C4 180°; C2-O3-C4-C5 1°; O6-C7-C8-C9 63°; C7-C8-C10-C11 -179°; C8-C10-C11-C12 -178°	2.6
4	C1-C2-O3-C4 -68°; C2-O3-C4-C5 132°; O6-C7-C8-C9 -67°; C7-C8-C10-C11 -178°; C8-C10-C11-C12 179°	4.7
5	C1-C2-O3-C4 -68°; C2-O3-C4-C5 154°; O6-C7-C8-C9 -61°; C7-C8-C10-C11 -178°; C8-C10-C11-C12 179°	6.6

## CC#C[C@H](O)CC(=O)Cc1cccs1

conformer	shape	energy above the lowest (kJ/mol)
1	C3-C4-O5-H19 -66°; C3-C4-C6-C7 62°; C4-C6-C7-O8 26°; C6-C7-C9-C10 -46°; C7-C9-C10-C11 107°; hydrogen bond O5-H···O8 2.04 Å	0.0
2	C3-C4-O5-H19 173°; C3-C4-C6-C7 -177°; C4-C6-C7-O8 -5°; C6-C7-C9-C10 -62°; C7-C9-C10-C11 111°; hydrogen bond O5-H···O8 2.11 Å	0.4
3	C3-C4-O5-H19 174°; C3-C4-C6-C7 -177°; C4-C6-C7-O8 -8°; C6-C7-C9-C10 -75°; C7-C9-C10-C11 -65°; hydrogen bond O5-H···O8 2.09 Å	0.7
4	C3-C4-O5-H19 -64°; C3-C4-C6-C7 63°; C4-C6-C7-O8 22°; C6-C7-C9-C10 -54°; C7-C9-C10-C11 -74°; hydrogen bond O5-H···O8 2.05 Å	0.7
5	C3-C4-O5-H19 176°; C3-C4-C6-C7 -177°; C4-C6-C7-O8 -11°; C6-C7-C9-C10 -77°; C7-C9-C10-C11 -60°; hydrogen bond O5-H···O8 2.07 Å	0.7

## C[Si](C)(C)c1cccc2c1CNCC2

conformer	shape	energy above the lowest (kJ/mol)
1	C1-Si2-C5-C6 8°	0.0
2	C1-Si2-C5-C6 -65°	7.6
3	C1-Si2-C5-C6 -120°	14.0

## CS/C=C/[C@H](O)c1cccs1

conformer	shape	energy above the lowest (kJ/mol)
1	C1-S2-C3-C4 151°; C3-C4-C5-O6 7°; C4-C5-O6-H18 -166°; C4-C5-C7-C8 -130°	0.0
2	C1-S2-C3-C4 -153°; C3-C4-C5-O6 2°; C4-C5-O6-H18 -165°; C4-C5-C7-C8 -136°	0.3
3	C1-S2-C3-C4 152°; C3-C4-C5-O6 139°; C4-C5-O6-H18 180°; C4-C5-C7-C8 -106°	1.6
4	C1-S2-C3-C4 152°; C3-C4-C5-O6 9°; C4-C5-O6-H18 -160°; C4-C5-C7-C8 35°	2.4
5	C1-S2-C3-C4 -147°; C3-C4-C5-O6 -126°; C4-C5-O6-H18 -168°; C4-C5-C7-C8 -109°	3.3

## O=C1NC(=O)[C@H](C2CC2)[C@H]1Cc1ccccc1

conformer	shape	energy above the lowest (kJ/mol)
1	C4-C6-C7-C8 85°; C6-C10-C11-C12 -63°; C10-C11-C12-C13 -72°	0.0
2	C4-C6-C7-C8 82°; C6-C10-C11-C12 54°; C10-C11-C12-C13 80°	0.6
3	C4-C6-C7-C8 82°; C6-C10-C11-C12 52°; C10-C11-C12-C13 77°	0.6
4	C4-C6-C7-C8 -32°; C6-C10-C11-C12 54°; C10-C11-C12-C13 -97°	2.8
5	C4-C6-C7-C8 152°; C6-C10-C11-C12 -150°; C10-C11-C12-C13 95°	13.1